## Calculated enthalpies of isomers of C9H16O4Si (gas phase, 298.15 K, from a machine-learned potential, ±0.2 kcal/mol)

isomer	relative enthalpy (kcal/mol)
COC(=O)/C(O)=C\C(=O)C[Si](C)(C)C	10.0
COC(=O)/C(O)=C/C(=O)C[Si](C)(C)C	0.0